Isomers of C14H18FN (computed, gas phase, 298.15 K, ±0.03 eV):

isomer,enthalpy above the lowest of these (eV)
CN(C)[C@H]1C=CCC[C@@H]1c1ccc(F)cc1,0.000
C=C[C@H](N/C=C\C(C)C)c1ccc(F)cc1,0.387
C=C[C@H](CN)C[C@@H](C=C)c1ccc(F)cc1,0.402